## Isomers, calculated (isolated molecules, 298.15 K)

### C9H16O5S (±0.011 eV)

isomer,relative enthalpy (eV)
CC(=O)O[C@H]1CCC[C@@H](OS(C)(=O)=O)C1,0.015
CC(=O)O[C@H]1CCC[C@H](OS(C)(=O)=O)C1,0.000

### C11H11F3O (±0.03 eV)

isomer,relative enthalpy (eV)
FC(F)(F)c1cccc(OCC2CC2)c1,1.478
C=CCCc1cccc(OC(F)(F)F)c1,0.935
C=C(C)c1cccc(COC(F)(F)F)c1,0.740
CC(=O)Cc1cccc(CC(F)(F)F)c1,0.000

### C10H7NO2 (±0.01 eV)

isomer,relative enthalpy (eV)
C#C/C=C\c1cccc([N+](=O)[O-])c1,0.012
C#C/C=C/c1cccc([N+](=O)[O-])c1,0.000

### C7H8OS (±0.008 eV)

isomer,relative enthalpy (eV)
C#CC1=C[C@H]([S@](C)=O)C1,0.004
C#CC1=C[C@H]([S@@](C)=O)C1,0.000

### C7H16NOP (±0.02 eV)

isomer,relative enthalpy (eV)
CC(C)C[C@H](N=O)P(C)C,2.183
CO[C@H]1CC[C@@H](P(C)C)N1,0.642
CP(C)[C@H]1C[C@@H](O)CCN1,0.284
CCCN(C=O)CP(C)C,0.000

### C11H13ClO (±0.01 eV)

isomer,relative enthalpy (eV)
Cc1ccc([C@H](Cl)C[C@@H]2CO2)cc1,0.006
Cc1ccc([C@H](Cl)C[C@H]2CO2)cc1,0.000

### C10H20F2N4O2S (±0.013 eV)

isomer,relative enthalpy (eV)
N[C@H]1NCN[C@@]1(NS(=O)(=O)C1CCCCC1)C(F)F,0.062
N[C@H]1NCN[C@]1(NS(=O)(=O)C1CCCCC1)C(F)F,0.000

### C11H8F3NO2 (±0.03 eV)

isomer,relative enthalpy (eV)
N#Cc1ccc([C@H](O)/C=C\OC(F)(F)F)cc1,1.436
N#Cc1ccc(/C=C/[C@H](O)OC(F)(F)F)cc1,1.086
N#Cc1ccc(CC(=O)COC(F)(F)F)cc1,0.844
N#CCC(=O)OCc1ccc(C(F)(F)F)cc1,0.537
CC(=O)Oc1c[nH]c2cc(C(F)(F)F)ccc12,0.042
N#C[C@H](CC(=O)O)c1ccc(C(F)(F)F)cc1,0.000